Conformers, calculated (gas phase, atoms numbered as in the SMILES, hydrogens last, ±0.4 kJ/mol)

**Cc1cc(C(F)(F)F)cc(CO)n1**

conformer	shape	relative energy (kJ/mol)
1	C3-C4-C5-F6 -146°; C9-C10-C11-O12 -179°; C10-C11-O12-H21 -2°; hydrogen bond O12-H···N13 1.98 Å	0.0
2	C3-C4-C5-F6 144°; C9-C10-C11-O12 0°; C10-C11-O12-H21 -180°	7.8

**C#CC/C(C)=C/C(F)(F)F**

conformer	shape	relative energy (kJ/mol)
1	C2-C3-C4-C5 180°; C4-C6-C7-F8 -60°	0.0
2	C2-C3-C4-C5 -58°; C4-C6-C7-F8 -62°	2.8

17
C#CC/C(C)=C/C(F)(F)F conformer 1, 0.0 kJ/mol
C 2.762 -1.533 -1.083
C 2.136 -0.970 -0.222
C 1.370 -0.287 0.814
C -0.019 0.154 0.417
C -0.764 0.849 1.515
C -0.495 -0.075 -0.807
C -1.857 0.335 -1.260
F -2.841 -0.225 -0.537
F -2.053 1.662 -1.197
F -2.055 -0.027 -2.532
H 3.321 -2.030 -1.836
H 1.925 0.592 1.152
H 1.285 -0.939 1.688
H -0.850 0.186 2.378
H -1.759 1.162 1.222
H -0.206 1.728 1.840
H 0.100 -0.584 -1.551

17
C#CC/C(C)=C/C(F)(F)F conformer 2, 2.8 kJ/mol
C -1.583 -1.778 2.409
C -1.474 -1.381 1.277
C -1.327 -0.891 -0.095
C -0.167 0.065 -0.247
C -0.207 1.281 0.624
C 0.788 -0.214 -1.136
C 1.966 0.665 -1.407
F 1.617 1.875 -1.871
F 2.759 0.107 -2.330
F 2.721 0.880 -0.320
H -1.682 -2.135 3.403
H -1.208 -1.736 -0.771
H -2.247 -0.373 -0.380
H 0.610 1.967 0.430
H -0.173 0.978 1.670
H -1.151 1.808 0.474
H 0.758 -1.116 -1.729

**CC[C@H]1COC[C@]1(Cl)C(F)F**

conformer	shape	relative energy (kJ/mol)
1	C1-C2-C3-C4 66°; C6-C7-C9-F10 52°	0.0
2	C1-C2-C3-C4 63°; C6-C7-C9-F10 -175°	1.2
3	C1-C2-C3-C4 180°; C6-C7-C9-F10 48°	1.3
4	C1-C2-C3-C4 65°; C6-C7-C9-F10 59°	3.8
5	C1-C2-C3-C4 -54°; C6-C7-C9-F10 -55°	10.4

**OC/C=C/[C@H]1CCCCN[C@@H]2CCCC[C@@H]12**

conformer	shape	relative energy (kJ/mol)
1	H17-O1-C2-C3 53°; O1-C2-C3-C4 -120°; C3-C4-C5-C6 113°; N10 on C11 equatorial; C5 on C16 equatorial	0.0
2	H17-O1-C2-C3 178°; O1-C2-C3-C4 -3°; C3-C4-C5-C6 114°; N10 on C11 equatorial; C5 on C16 equatorial	5.4
3	H17-O1-C2-C3 52°; O1-C2-C3-C4 -119°; C3-C4-C5-C6 -39°; N10 on C11 equatorial; C5 on C16 equatorial	5.7
4	H17-O1-C2-C3 53°; O1-C2-C3-C4 -121°; C3-C4-C5-C6 -47°; N10 on C11 equatorial; C5 on C16 equatorial	5.7
5	H17-O1-C2-C3 54°; O1-C2-C3-C4 -121°; C3-C4-C5-C6 -14°; N10 on C11 equatorial; C5 on C16 equatorial	7.6